Conformers, calculated (isolated molecules, atoms numbered as in the SMILES, hydrogens last, ±0.004 eV)

**CP(C)/C=N/CO**

conformer  shape                                                   relative energy (eV)
1          C1-P2-C4-N5 -24°; C4-N5-C6-O7 -129°; N5-C6-O7-H17 -49°  0.000
2          C1-P2-C4-N5 128°; C4-N5-C6-O7 3°; N5-C6-O7-H17 -179°    0.023

17
CP(C)/C=N/CO conformer 1, 0.000 eV
C 0.2059 -2.0697 0.4242
P 0.6742 -0.6152 1.4268
C -0.8946 -0.2857 2.3285
C 0.5174 0.6925 0.1722
N 0.6010 0.4689 -1.0770
C 0.5528 1.6176 -1.9604
O -0.4007 1.4147 -2.9698
H 0.9907 -2.2713 -0.3011
H 0.1101 -2.9312 1.0838
H -0.7296 -1.9049 -0.1088
H -1.7608 -0.3053 1.6678
H -1.0195 -1.0395 3.1041
H -0.8367 0.6862 2.8170
H 0.4052 1.7156 0.5601
H 0.2603 2.5334 -1.4402
H 1.5540 1.7460 -2.3817
H -0.2297 0.5477 -3.3454

17
CP(C)/C=N/CO conformer 2, 0.023 eV
C 1.4884 1.1986 -1.5809
P 0.5840 -0.4018 -1.5114
C -1.1005 0.1365 -1.9751
C 0.4020 -0.5140 0.2947
N -0.7295 -0.7150 0.8427
C -0.7957 -0.8809 2.2667
O 0.4650 -0.7348 2.8969
H 1.6384 1.4738 -2.6237
H 0.9465 1.9976 -1.0753
H 2.4696 1.0847 -1.1220
H -1.4183 1.0009 -1.3931
H -1.1101 0.3812 -3.0366
H -1.7986 -0.6781 -1.7980
H 1.3233 -0.4675 0.8802
H -1.2071 -1.8763 2.4535
H -1.5027 -0.1378 2.6435
H 0.3453 -0.8671 3.8379

**CC(C)[C@@H]1C[C@H](OC(=O)c2nnc3nc(F)cnc3n2)CCN1C**

conformer  shape                                                                                                                                    relative energy (eV)
1          C1-C2-C4-C5 66°; C5-C6-O7-C8 81°; C6-O7-C8-O9 1°; O7-C8-C10-N11 0°; C2 on C4 equatorial; O7 on C6 equatorial; C24 on N23 equatorial      0.000
2          C1-C2-C4-C5 66°; C5-C6-O7-C8 159°; C6-O7-C8-O9 -1°; O7-C8-C10-N11 -1°; C2 on C4 equatorial; O7 on C6 equatorial; C24 on N23 equatorial   0.002
3          C1-C2-C4-C5 -59°; C5-C6-O7-C8 80°; C6-O7-C8-O9 0°; O7-C8-C10-N11 -171°; C2 on C4 equatorial; O7 on C6 equatorial; C24 on N23 equatorial  0.003
4          C1-C2-C4-C5 180°; C5-C6-O7-C8 159°; C6-O7-C8-O9 -1°; O7-C8-C10-N11 -12°; C2 on C4 equatorial; O7 on C6 equatorial; C24 on N23 axial      0.081
5          C1-C2-C4-C5 179°; C5-C6-O7-C8 80°; C6-O7-C8-O9 1°; O7-C8-C10-N11 5°; C2 on C4 equatorial; O7 on C6 equatorial; C24 on N23 axial          0.081

**CCC(=O)N[C@@H]1CC[C@@H](C(C)=O)[C@@H](N)C1**

conformer  shape                                                                                                                                                                                         relative energy (eV)
1          C1-C2-C3-O4 44°; C2-C3-N5-C6 -176°; C3-N5-C6-C7 -160°; C8-C9-C10-C11 176°; C9-C13-N14-H32 177°; N5 on C6 equatorial; C10 on C9 equatorial; N14 on C13 axial                                   0.000
2          C1-C2-C3-O4 -13°; C2-C3-N5-C6 -180°; C3-N5-C6-C7 -76°; C8-C9-C10-C11 -48°; C9-C13-N14-H32 56°; N5 on C6 equatorial; C10 on C9 equatorial; N14 on C13 axial; hydrogen bond N14-H···O12 2.30 Å  0.029
3          C1-C2-C3-O4 6°; C2-C3-N5-C6 -175°; C3-N5-C6-C7 -163°; C8-C9-C10-C11 19°; C9-C13-N14-H32 -83°; N5 on C6 equatorial; C10 on C9 equatorial; N14 on C13 axial                                     0.038
4          C1-C2-C3-O4 -6°; C2-C3-N5-C6 -176°; C3-N5-C6-C7 -76°; C8-C9-C10-C11 -80°; C9-C13-N14-H32 75°; N5 on C6 axial; C10 on C9 axial; N14 on C13 equatorial                                          0.042
5          C1-C2-C3-O4 -1°; C2-C3-N5-C6 174°; C3-N5-C6-C7 -80°; C8-C9-C10-C11 -172°; C9-C13-N14-H32 -54°; N5 on C6 equatorial; C10 on C9 equatorial; N14 on C13 axial                                    0.074

**CCC(=O)N[C@@H]1CC[C@@H](C(C)=O)[C@H](N)C1**

conformer  shape                                                                                                                                                            relative energy (eV)
1          C1-C2-C3-O4 -24°; C2-C3-N5-C6 175°; C3-N5-C6-C7 -76°; C8-C9-C10-C11 -80°; C9-C13-N14-H32 73°; N5 on C6 equatorial; C10 on C9 equatorial; N14 on C13 equatorial   0.000
2          C1-C2-C3-O4 40°; C2-C3-N5-C6 -174°; C3-N5-C6-C7 -155°; C8-C9-C10-C11 -82°; C9-C13-N14-H32 75°; N5 on C6 equatorial; C10 on C9 equatorial; N14 on C13 equatorial  0.008
3          C1-C2-C3-O4 -3°; C2-C3-N5-C6 -177°; C3-N5-C6-C7 -158°; C8-C9-C10-C11 -81°; C9-C13-N14-H32 75°; N5 on C6 equatorial; C10 on C9 equatorial; N14 on C13 equatorial  0.014
4          C1-C2-C3-O4 8°; C2-C3-N5-C6 -176°; C3-N5-C6-C7 -78°; C8-C9-C10-C11 -63°; C9-C13-N14-H32 -58°; N5 on C6 equatorial; C10 on C9 equatorial; N14 on C13 equatorial   0.054
5          C1-C2-C3-O4 3°; C2-C3-N5-C6 11°; C3-N5-C6-C7 -153°; C8-C9-C10-C11 -126°; C9-C13-N14-H32 166°; N5 on C6 equatorial; C10 on C9 equatorial; N14 on C13 equatorial   0.161

**CCC(=O)N[C@@H]1CC[C@H](C(C)=O)[C@@H](N)C1**

conformer  shape                                                                                                                                                         relative energy (eV)
1          C1-C2-C3-O4 42°; C2-C3-N5-C6 -179°; C3-N5-C6-C7 -78°; C8-C9-C10-C11 82°; C9-C13-N14-H32 -74°; N5 on C6 axial; C10 on C9 equatorial; N14 on C13 equatorial     0.000
2          C1-C2-C3-O4 14°; C2-C3-N5-C6 -176°; C3-N5-C6-C7 -164°; C8-C9-C10-C11 128°; C9-C13-N14-H32 -166°; N5 on C6 axial; C10 on C9 equatorial; N14 on C13 equatorial  0.042
3          C1-C2-C3-O4 3°; C2-C3-N5-C6 -177°; C3-N5-C6-C7 -163°; C8-C9-C10-C11 128°; C9-C13-N14-H32 -167°; N5 on C6 axial; C10 on C9 equatorial; N14 on C13 equatorial   0.043
4          C1-C2-C3-O4 7°; C2-C3-N5-C6 176°; C3-N5-C6-C7 -80°; C8-C9-C10-C11 122°; C9-C13-N14-H32 76°; N5 on C6 axial; C10 on C9 equatorial; N14 on C13 equatorial       0.059
5          C1-C2-C3-O4 -1°; C2-C3-N5-C6 180°; C3-N5-C6-C7 -162°; C8-C9-C10-C11 -179°; C9-C13-N14-H32 170°; N5 on C6 equatorial; C10 on C9 axial; N14 on C13 axial        0.089

**Br/C=C/C1CCC1**

conformer  shape              relative energy (eV)
1          C2-C3-C4-C5 -128°  0.000
2          C2-C3-C4-C5 131°   0.044
3          C2-C3-C4-C5 -8°    0.067
4          C2-C3-C4-C5 54°    0.098

16
Br/C=C/C1CCC1 conformer 1, 0.000 eV
Br 0.3873 0.8319 -4.2005
C 0.7866 0.1758 -2.4785
C -0.0107 0.3683 -1.4332
C 0.2932 -0.1450 -0.0720
C -0.7880 -0.9809 0.6609
C -0.3701 -0.2875 1.9748
C 0.2397 0.8440 1.1209
H 1.7193 -0.3655 -2.4358
H -0.9336 0.9250 -1.5589
H 1.2432 -0.6818 -0.0682
H -0.7177 -2.0641 0.5954
H -1.7848 -0.6670 0.3503
H 0.4044 -0.8537 2.4898
H -1.1507 -0.0263 2.6842
H 1.1742 1.2979 1.4419
H -0.4922 1.6289 0.9287

16
Br/C=C/C1CCC1 conformer 2, 0.044 eV
Br 2.3147 -2.2546 2.5833
C 0.7932 -1.2976 2.0120
C 0.7173 -0.7148 0.8209
C -0.4816 0.0444 0.3657
C -0.1177 1.4393 -0.2167
C -0.1086 0.8139 -1.6282
C -0.9359 -0.3619 -1.0648
H 0.0036 -1.2745 2.7472
H 1.5569 -0.7875 0.1375
H -1.2494 0.0302 1.1380
H 0.7967 1.9033 0.1473
H -0.9453 2.1361 -0.0957
H -0.5434 1.3936 -2.4383
H 0.8903 0.4971 -1.9226
H -0.6864 -1.3688 -1.3933
H -2.0044 -0.1981 -1.1923

16
Br/C=C/C1CCC1 conformer 3, 0.067 eV
Br -0.4377 2.4922 3.0107
C -0.5327 1.0643 1.7807
C -0.6112 1.2615 0.4700
C -0.6559 0.1836 -0.5657
C -0.4041 -1.2616 -0.0768
C 1.0874 -1.0910 -0.4366
C 0.6864 0.0862 -1.3509
H -0.5161 0.0996 2.2606
H -0.6205 2.2800 0.0965
H -1.5415 0.3276 -1.1854
H -0.6648 -1.5174 0.9473
H -0.8900 -1.9719 -0.7437
H 1.6673 -0.7487 0.4180
H 1.5944 -1.9351 -0.8964
H 0.5167 -0.2384 -2.3761
H 1.3225 0.9690 -1.3522

16
Br/C=C/C1CCC1 conformer 4, 0.098 eV
Br -3.7183 0.5807 1.6294
C -2.0721 0.4007 0.7309
C -1.0256 -0.2200 1.2665
C 0.2843 -0.3641 0.5533
C 1.0072 0.8880 -0.0093
C 1.4854 0.0238 -1.1946
C 0.3308 -0.9509 -0.8817
H -2.0792 0.8525 -0.2496
H -1.1232 -0.6390 2.2602
H 0.9780 -0.9186 1.1848
H 0.2797 1.6321 -0.3321
H 1.7520 1.3663 0.6227
H 2.4525 -0.4310 -0.9862
H 1.5123 0.4813 -2.1800
H -0.5711 -0.6827 -1.4310
H 0.5073 -2.0192 -0.9832